Bond dissociation enthalpies of CC(C)CC(=O)Nc1cccc(CN)c1, computed (gas phase, 298.15 K, from a machine-learned potential, ±0.03 eV)

| bond | radicals formed | bond dissociation enthalpy (eV) |
| --- | --- | --- |
| C-H | CC(C)CC(=O)Nc1[c]ccc(CN)c1 + [H] | 4.918 |
| C-H | CC(C)CC(=O)Nc1cc[c]c(CN)c1 + [H] | 4.910 |
| C-H | CC(C)CC(=O)Nc1[c]c(CN)ccc1 + [H] | 4.887 |
| C-H | CC(C)CC(=O)Nc1c[c]cc(CN)c1 + [H] | 4.877 |
| C-N | CC(C)CC([NH])=O + NCc1c[c]ccc1 | 4.797 |
| C-H | [CH2]C(C)CC(=O)Nc1cccc(CN)c1 + [H] | 4.408 |
| N-H | CC(C)CC(=O)Nc1cccc(C[NH])c1 + [H] | 4.327 |
| C-H | C[C](C)CC(=O)Nc1cccc(CN)c1 + [H] | 4.204 |
| N-H | CC(C)CC(=O)[N]c1cccc(CN)c1 + [H] | 4.175 |
| C-C | CC(C)CC(=O)Nc1c[c]ccc1 + [CH2]N | 4.143 |
| C-H | CC(C)[CH]C(=O)Nc1cccc(CN)c1 + [H] | 4.088 |
| C-C | [CH3] + C[CH]CC(=O)Nc1cccc(CN)c1 | 3.822 |
| C-C | [CH2]C(C)C + NCc1cccc(N[C]=O)c1 | 3.809 |
| C-C | C[CH]C + [CH2]C(=O)Nc1cccc(CN)c1 | 3.667 |
| C-N | CC(C)C[C]=O + [NH]c1cccc(CN)c1 | 3.623 |
| C-H | CC(C)CC(=O)Nc1cccc([CH]N)c1 + [H] | 3.511 |
| C-N | [CH2]c1cccc(NC(=O)CC(C)C)c1 + [NH2] | 3.193 |